One bond to hydrogen stretched or pressed, computed positions (bohr) and forces (hartree/bohr, ±0.00018). Atoms in the order of the SMILES, hydrogens last

molecule,bond,relaxed length (bohr),length (bohr),"force on H, away from its neighbour (hartree/bohr)",energy above the relaxed shape (hartree)
O=C(O)[C@H](F)Cc1cccs1,C9–H17,2.039,2.242,-0.0552,0.0062
N#CCCC(=O)[C@H](N)O,C4–H12,2.063,2.270,-0.0510,0.0058
C=C(C)/C=C\N(C)CCOC,C4–H17,2.049,2.666,-0.0895,0.0374
C=CCC(=O)/C=C\[C@H](N)O,C3–H14,2.061,1.896,0.0721,0.0055

## O=C(O)[C@H](F)Cc1cccs1

atom,x (bohr),y (bohr),z (bohr),Fx (hartree/bohr),Fy (hartree/bohr),Fz (hartree/bohr)
O1,-3.067,1.968,-3.738,0.0000,0.0001,-0.0004
C2,-2.981,2.255,-1.494,-0.0002,-0.0003,0.0004
O3,-2.276,4.421,-0.416,0.0002,0.0004,-0.0003
C4,-3.685,0.118,0.297,-0.0005,0.0000,0.0001
F5,-3.531,0.971,2.786,0.0001,0.0000,0.0000
C6,-1.960,-2.148,-0.063,0.0004,-0.0002,0.0003
C7,0.774,-1.519,0.306,-0.0001,-0.0001,0.0004
C8,2.444,-0.653,-1.470,0.0006,0.0006,-0.0022
C9,4.877,-0.145,-0.454,0.0400,0.0174,-0.0272
C10,5.008,-0.637,2.077,0.0025,0.0007,-0.0007
S11,2.182,-1.702,3.228,-0.0002,0.0001,-0.0002
H12,-2.309,4.203,1.395,0.0000,-0.0001,0.0004
H13,-5.650,-0.391,-0.049,0.0001,0.0000,-0.0001
H14,-2.254,-2.831,-1.982,0.0000,-0.0001,-0.0002
H15,-2.567,-3.627,1.237,0.0001,0.0003,-0.0003
H16,1.933,-0.384,-3.428,0.0000,-0.0001,0.0004
H17,6.610,0.613,-1.658,-0.0426,-0.0187,0.0297
H18,6.610,-0.439,3.317,-0.0004,0.0000,-0.0002

## N#CCCC(=O)[C@H](N)O

atom,x (bohr),y (bohr),z (bohr),Fx (hartree/bohr),Fy (hartree/bohr),Fz (hartree/bohr)
N1,3.607,-5.106,5.243,-0.0002,0.0008,-0.0013
C2,3.389,-3.937,3.409,0.0003,-0.0010,0.0015
C3,3.066,-2.432,1.117,-0.0001,0.0014,0.0016
C4,0.683,-0.820,1.262,0.0021,0.0280,0.0351
C5,0.344,0.745,-1.087,-0.0003,0.0011,0.0028
O6,1.764,0.607,-2.879,0.0006,-0.0004,-0.0005
C7,-1.885,2.582,-1.167,-0.0005,0.0002,0.0002
N8,-4.176,1.220,-0.618,0.0000,-0.0002,0.0001
O9,-1.901,3.857,-3.485,0.0001,0.0002,-0.0004
H10,2.977,-3.694,-0.504,-0.0004,-0.0001,-0.0003
H11,4.728,-1.249,0.856,0.0001,0.0001,-0.0001
H12,0.736,0.573,3.053,-0.0015,-0.0312,-0.0403
H13,-1.002,-1.976,1.512,-0.0002,0.0011,0.0018
H14,-1.612,3.947,0.364,0.0001,0.0000,0.0000
H15,-4.637,0.117,-2.113,-0.0001,0.0001,-0.0002
H16,-5.615,2.449,-0.370,0.0001,0.0000,-0.0001
H17,-0.461,3.241,-4.426,-0.0001,-0.0001,0.0001

## C=C(C)/C=C\N(C)CCOC

atom,x (bohr),y (bohr),z (bohr),Fx (hartree/bohr),Fy (hartree/bohr),Fz (hartree/bohr)
C1,0.397,2.961,2.625,0.0000,-0.0020,-0.0001
C2,-2.009,3.383,1.952,-0.0087,0.0010,0.0023
C3,-3.242,5.905,2.385,0.0002,0.0008,0.0000
C4,-3.637,1.395,0.909,-0.0681,-0.0019,0.0289
C5,-3.079,-0.423,-0.793,-0.0083,-0.0022,0.0027
N6,-1.062,-0.627,-2.416,0.0014,0.0021,-0.0008
C7,0.556,1.483,-3.017,0.0000,-0.0004,-0.0001
C8,-0.197,-3.143,-3.018,-0.0005,-0.0004,-0.0001
C9,1.340,-4.361,-0.932,-0.0001,-0.0005,0.0000
O10,3.561,-2.938,-0.575,0.0001,0.0003,0.0001
C11,5.023,-3.885,1.437,0.0003,0.0002,0.0000
H12,1.538,4.451,3.437,-0.0002,0.0002,-0.0006
H13,1.253,1.118,2.402,0.0002,0.0000,0.0003
H14,-3.851,6.737,0.599,0.0001,-0.0003,0.0004
H15,-4.929,5.691,3.553,0.0004,-0.0005,-0.0004
H16,-1.962,7.215,3.323,0.0000,-0.0001,-0.0002
H17,-6.114,1.304,1.890,0.0832,0.0031,-0.0329
H18,-4.441,-1.938,-1.051,0.0003,0.0000,0.0001
H19,-0.587,3.192,-3.075,0.0000,0.0002,0.0000
H20,1.371,1.150,-4.879,0.0000,0.0002,0.0001
H21,2.091,1.774,-1.668,-0.0001,0.0000,-0.0001
H22,-1.839,-4.341,-3.397,0.0002,0.0001,0.0003
H23,0.939,-3.056,-4.736,-0.0001,0.0003,0.0001
H24,0.229,-4.399,0.819,0.0000,0.0000,0.0000
H25,1.811,-6.317,-1.441,-0.0001,0.0001,0.0000
H26,6.684,-2.690,1.605,-0.0002,-0.0002,0.0000
H27,5.619,-5.831,1.074,0.0000,-0.0001,0.0001
H28,3.965,-3.837,3.214,0.0000,0.0000,0.0000

## C=CCC(=O)/C=C\[C@H](N)O

atom,x (bohr),y (bohr),z (bohr),Fx (hartree/bohr),Fy (hartree/bohr),Fz (hartree/bohr)
C1,-5.651,-4.169,-0.976,0.0003,0.0000,-0.0001
C2,-5.086,-1.726,-1.196,-0.0001,0.0011,0.0005
C3,-2.978,-0.720,-2.811,-0.0293,0.0512,0.0339
C4,-1.035,0.591,-1.162,-0.0013,0.0018,0.0006
O5,-0.975,2.893,-1.017,0.0004,-0.0005,0.0003
C6,0.677,-1.068,0.289,-0.0003,-0.0002,-0.0005
C7,2.859,-0.307,1.323,0.0005,-0.0002,0.0004
C8,3.944,2.327,1.194,0.0000,0.0005,-0.0005
N9,6.547,2.238,1.938,-0.0004,-0.0005,0.0004
O10,2.564,3.998,2.781,-0.0002,0.0000,0.0001
H11,-4.605,-5.597,-2.001,-0.0001,0.0000,0.0001
H12,-7.183,-4.796,0.218,0.0001,-0.0001,-0.0001
H13,-6.163,-0.334,-0.152,-0.0004,0.0002,0.0003
H14,-2.161,-2.146,-3.756,0.0308,-0.0544,-0.0359
H15,-3.689,0.676,-4.145,-0.0004,0.0008,0.0008
H16,0.108,-3.027,0.457,0.0001,0.0002,0.0001
H17,3.992,-1.685,2.330,-0.0001,0.0000,0.0000
H18,3.854,3.010,-0.752,0.0000,-0.0001,0.0002
H19,6.656,1.766,3.791,0.0001,0.0001,-0.0003
H20,7.311,3.981,1.769,0.0002,0.0003,0.0000
H21,0.950,4.220,1.955,0.0002,0.0000,0.0000